Enthalpies of isomers (calculated, isolated molecules, 298.15 K):

**C18H26FN3O2 (±1.4 kJ/mol)**

isomer: ΔH relative to the lowest isomer listed (kJ/mol)
- O=C(c1nnoc1F)N1CCCC[C@@H]2C[C@@H]3CCCCC[C@H]3C[C@H]21: 0
- O=C(c1nnoc1F)N1CCCC[C@@H]2C[C@@H]3CCCCC[C@@H]3C[C@H]21: 4
- O=C(c1nnoc1F)N1CCCC[C@@H]2C[C@@H]3CCCCC[C@H]3C[C@@H]21: 24
- O=C(c1nnoc1F)N1CCCC[C@@H]2C[C@@H]3CCCCC[C@@H]3C[C@@H]21: 25

**C6H9NO3 (±0.8 kJ/mol)**

- CC(=O)O[C@@H]1NC(=O)[C@H]1C: 0
- CC(=O)O[C@@H]1NC(=O)[C@@H]1C: 2

**C11H15NO (±2 kJ/mol)**

- CC(=O)C[C@@H](N)c1ccc(C)cc1: 0
- C=C(C)C[C@@H](N)Oc1ccccc1: 81
- N[C@@H](Cc1ccccc1)C[C@H]1CO1: 131

**C5H8FNO2 (±1.7 kJ/mol)**

- NC(=O)[C@@H]1C[C@H](F)CO1: 0
- C=CCN(CF)C(=O)O: 20
- C/N=C(\F)COC(C)=O: 35
- NCC(=O)CC(=O)CF: 71
- O=C(O)C[C@@H]1N[C@H]1CF: 79
- CN(/C=C\F)CC(=O)O: 90
- CC/C=N/OC(=O)CF: 187
- CC(=O)C[C@@H](CF)N=O: 249

**C6H14BClFN2O2P (±1 kJ/mol)**

- C[P@@](CF)[N@@]1[C@H](CCB(O)O)[C@]1(N)Cl: 0
- C[P@@](CF)[N@@]1[C@@H](CCB(O)O)[C@@]1(N)Cl: 3
- C[P@@](CF)[N@]1[C@@H](CCB(O)O)[C@]1(N)Cl: 7
- C[P@@](CF)[N@@]1[C@@H](CCB(O)O)[C@]1(N)Cl: 14

**C7H18NPSi (±1.9 kJ/mol)**

- CP(C)C/N=C/[Si](C)(C)C: 0
- CP(C)[N@@]1C[C@H]1[Si](C)(C)C: 18
- CP(C)[C@@H]1N[C@H]1[Si](C)(C)C: 35

**C12H15ClNO2P (±1.1 kJ/mol)**

- C[C@@H]1[C@H](C#Cc2ncoc2O)C[C@@]1(Cl)P(C)C: 0
- C[C@@H]1[C@@H](C#Cc2ncoc2O)C[C@]1(Cl)P(C)C: 1
- C[C@@H]1[C@@H](C#Cc2ncoc2O)C[C@@]1(Cl)P(C)C: 2
- C[C@@H]1[C@H](C#Cc2ncoc2O)C[C@]1(Cl)P(C)C: 8

**C4H6N2O2 (±0.8 kJ/mol)**

- CC(=O)/N=C/C(N)=O: 0
- CC(=O)/N=C\C(N)=O: 9